A distorted molecule, calculated positions (Å) and forces (kJ/mol/Å, ±0.9). Atoms in the order of the SMILES, hydrogens last

CN(C)[C@H]1C[C@@H]1Cl

Energy above the relaxed shape: 21.3 kJ/mol

atom x y z Fx Fy Fz
C1 -0.127 -1.832 0.042 -75.0 -7.1 -233.6
N2 0.042 -0.519 0.523 19.5 187.9 30.5
C3 -0.828 -0.247 1.619 -194.1 74.6 75.9
C4 -0.137 0.505 -0.496 107.2 -114.0 7.4
C5 0.589 1.803 -0.336 0.8 -67.2 -54.6
C6 1.090 0.776 -1.324 34.6 1.7 67.2
Cl7 0.955 1.087 -3.029 -10.6 6.0 -27.2
H8 -1.150 -1.983 -0.396 42.8 -15.8 46.7
H9 0.085 -2.544 0.788 6.8 -80.3 90.7
H10 0.561 -1.986 -0.790 8.9 -12.7 3.2
H11 -0.715 0.783 2.003 25.3 -48.2 -19.5
H12 -1.934 -0.324 1.367 81.0 3.6 -19.2
H13 -0.734 -0.939 2.448 52.2 -16.3 5.3
H14 -1.065 0.503 -1.048 -34.5 6.3 -1.8
H15 1.193 1.945 0.527 21.7 9.6 51.9
H16 0.118 2.656 -0.758 -24.5 58.1 -13.9
H17 2.025 0.263 -1.069 -62.3 13.9 -9.2